# Conformers of FC(F)C1=C[C@H]1Cl (calculated, gas phase, atoms numbered as in the SMILES, hydrogens last, ±0.4 kJ/mol)

conformer: shape; ΔE (kJ/mol)
1: F1-C2-C4-C5 130°; 0.0
2: F1-C2-C4-C5 -122°; 4.0

10
FC(F)C1=C[C@H]1Cl conformer 1, 0.0 kJ/mol
F -0.340 2.205 -0.589
C -0.883 0.967 -0.694
F -2.163 1.041 -0.263
C -0.121 0.015 0.138
C -0.082 -0.919 1.039
C 1.194 -0.602 0.367
Cl 1.853 -1.742 -0.843
H -0.886 0.684 -1.746
H -0.582 -1.561 1.739
H 2.011 -0.087 0.851

10
FC(F)C1=C[C@H]1Cl conformer 2, 4.0 kJ/mol
F -1.990 -0.977 -0.278
C -0.947 -0.545 -1.022
F -0.372 -1.634 -1.589
C 0.037 0.136 -0.155
C 0.731 1.194 0.144
C 0.897 0.027 1.036
Cl 0.167 0.060 2.662
H -1.326 0.095 -1.816
H 1.008 2.215 -0.039
H 1.796 -0.571 1.057